Computed reaction thermochemistry (gas phase, 298.15 K, from a machine-learned potential, ±0.6 kcal/mol)

| reaction | heat of reaction (kcal/mol) | ΔG (kcal/mol) |
| --- | --- | --- |
| CC(C)Oc1nncs1 + methane, C ⇌ ethane, CC + CCOc1nncs1 | 6.7 | 5.5 |
| CC(C)SC1CN1 + chlorine, ClCl ⇌ CC(CCl)SC1CN1 + hydrogen chloride, Cl | -28.5 | -28.0 |
| CC(C)Sc1nnsn1 + hydrogen peroxide, OO ⇌ CC(C)S(=O)c1nnsn1 + water, O | -44.0 | -43.0 |
| CC(C)c1cc(F)cs1 + nitric acid, O[N+](=O)[O-] ⇌ CC(C)c1scc(F)c1[N+](=O)[O-] + water, O | -24.1 | -22.4 |
| CC(C)c1ccnnc1 + nitric acid, O[N+](=O)[O-] ⇌ CC(C)c1ccnnc1[N+](=O)[O-] + water, O | -25.0 | -23.6 |
| CC(C)c1ccns1 + chlorine, ClCl ⇌ CC(C)c1cc(Cl)ns1 + hydrogen chloride, Cl | -29.3 | -28.8 |
| CC(C)c1cn[nH]c1 + chlorine, ClCl ⇌ CC(C)c1c[nH]nc1Cl + hydrogen chloride, Cl | -28.3 | -27.6 |
| CC(C)c1cncnn1 + chlorine, ClCl ⇌ CC(CCl)c1cncnn1 + hydrogen chloride, Cl | -28.7 | -28.2 |